**Conformers (calculated, gas phase, atoms numbered as in the SMILES, hydrogens last, ±0.4 kJ/mol)**

**C=C(CF)CO/C=C\c1ccc(C)cc1**

| conformer | shape | energy above the lowest (kJ/mol) |
| --- | --- | --- |
| 1 | C1-C2-C3-F4 125°; C1-C2-C5-O6 127°; C2-C5-O6-C7 -70°; C5-O6-C7-C8 160°; C7-C8-C9-C10 2° | 0.0 |
| 2 | C1-C2-C3-F4 5°; C1-C2-C5-O6 132°; C2-C5-O6-C7 -69°; C5-O6-C7-C8 155°; C7-C8-C9-C10 9° | 0.9 |
| 3 | C1-C2-C3-F4 3°; C1-C2-C5-O6 129°; C2-C5-O6-C7 -67°; C5-O6-C7-C8 169°; C7-C8-C9-C10 2° | 1.1 |
| 4 | C1-C2-C3-F4 127°; C1-C2-C5-O6 4°; C2-C5-O6-C7 81°; C5-O6-C7-C8 -160°; C7-C8-C9-C10 -4° | 1.9 |
| 5 | C1-C2-C3-F4 4°; C1-C2-C5-O6 128°; C2-C5-O6-C7 175°; C5-O6-C7-C8 -174°; C7-C8-C9-C10 172° | 4.1 |

**OC[C@@H]1C[C@@H]1/C=C\c1ccncc1**

| conformer | shape | energy above the lowest (kJ/mol) |
| --- | --- | --- |
| 1 | H14-O1-C2-C3 -66°; O1-C2-C3-C4 145°; C4-C5-C6-C7 174°; C6-C7-C8-C9 33° | 0.0 |
| 2 | H14-O1-C2-C3 178°; O1-C2-C3-C4 154°; C4-C5-C6-C7 174°; C6-C7-C8-C9 40° | 5.2 |
| 3 | H14-O1-C2-C3 171°; O1-C2-C3-C4 19°; C4-C5-C6-C7 166°; C6-C7-C8-C9 35° | 9.6 |
| 4 | H14-O1-C2-C3 173°; O1-C2-C3-C4 152°; C4-C5-C6-C7 47°; C6-C7-C8-C9 -148° | 9.8 |

**C=C[C@@H](C#CC)S/C=C\C(C)(C)C**

| conformer | shape | energy above the lowest (kJ/mol) |
| --- | --- | --- |
| 1 | C1-C2-C3-C4 -5°; C2-C3-S7-C8 -65°; C3-S7-C8-C9 165°; C8-C9-C10-C11 57° | 0.0 |
| 2 | C1-C2-C3-C4 -6°; C2-C3-S7-C8 -65°; C3-S7-C8-C9 177°; C8-C9-C10-C11 61° | 0.1 |
| 3 | C1-C2-C3-C4 -4°; C2-C3-S7-C8 -66°; C3-S7-C8-C9 -179°; C8-C9-C10-C11 120° | 1.9 |
| 4 | C1-C2-C3-C4 -4°; C2-C3-S7-C8 -65°; C3-S7-C8-C9 173°; C8-C9-C10-C11 9° | 2.1 |
| 5 | C1-C2-C3-C4 126°; C2-C3-S7-C8 65°; C3-S7-C8-C9 163°; C8-C9-C10-C11 57° | 2.5 |

**O=C([C@@H]1CCCc2ccccc2C1)[C@@H]1CCSCN1**

| conformer | shape | energy above the lowest (kJ/mol) |
| --- | --- | --- |
| 1 | O1-C2-C3-C4 -116°; O1-C2-C14-C15 64°; C2 on C14 equatorial | 0.0 |
| 2 | O1-C2-C3-C4 99°; O1-C2-C14-C15 89°; C2 on C14 equatorial | 1.4 |
| 3 | O1-C2-C3-C4 100°; O1-C2-C14-C15 86°; C2 on C14 equatorial | 1.4 |
| 4 | O1-C2-C3-C4 31°; O1-C2-C14-C15 18°; C2 on C14 equatorial | 6.8 |
| 5 | O1-C2-C3-C4 10°; O1-C2-C14-C15 -24°; C2 on C14 equatorial | 7.8 |

**O=C([C@@H]1CCCc2ccccc2C1)[C@H]1CCSCN1**

| conformer | shape | energy above the lowest (kJ/mol) |
| --- | --- | --- |
| 1 | O1-C2-C3-C4 27°; O1-C2-C14-C15 -90°; C2 on C14 equatorial | 0.0 |
| 2 | O1-C2-C3-C4 110°; O1-C2-C14-C15 -57°; C2 on C14 equatorial | 3.5 |
| 3 | O1-C2-C3-C4 58°; O1-C2-C14-C15 -7°; C2 on C14 equatorial | 4.8 |
| 4 | O1-C2-C3-C4 24°; O1-C2-C14-C15 57°; C2 on C14 equatorial | 5.9 |
| 5 | O1-C2-C3-C4 -109°; O1-C2-C14-C15 -64°; C2 on C14 equatorial | 8.0 |

**CON(C(=O)O)[C@@H]1CO1**

| conformer | shape | energy above the lowest (kJ/mol) |
| --- | --- | --- |
| 1 | C1-O2-N3-C4 -101°; O2-N3-C4-O5 -166°; N3-C4-O6-H13 177°; O2-N3-C7-C8 15° | 0.0 |
| 2 | C1-O2-N3-C4 94°; O2-N3-C4-O5 -19°; N3-C4-O6-H13 176°; O2-N3-C7-C8 19° | 4.9 |
| 3 | C1-O2-N3-C4 118°; O2-N3-C4-O5 170°; N3-C4-O6-H13 12°; O2-N3-C7-C8 22°; hydrogen bond O6-H···O2 1.90 Å | 5.6 |
| 4 | C1-O2-N3-C4 101°; O2-N3-C4-O5 -21°; N3-C4-O6-H13 175°; O2-N3-C7-C8 148° | 6.1 |